Binding of pairs of molecules, calculated (isolated molecules, best geometry found, against the relaxed molecules far apart, ±0.004 eV)

| pair | binding energy (eV) | closest contact |
| --- | --- | --- |
| C=C[C@@H](C)CC with acetaldehyde, CC=O | 0.096 | H···H 2.67 Å |
| CSC(=O)CCl with ethane, CC | 0.124 | O···H 2.59 Å |
| O=CC[C@@H](O)F with trimethylamine, CN(C)C | 0.202 | O···H 2.62 Å |
| NCC(=O)S with acetone, CC(C)=O | 0.351 | H···O 2.15 Å |